## Computed bonds broken and formed (isolated molecules, 298.15 K, bond dissociation enthalpies in kJ/mol, machine-learned potential, ±1.8 kJ/mol)

ClCC1C=CCC1 + [H][H] → C1=CCCC1 + CCl: ΔH -24.7 kJ/mol
  broken: C-C in ClCC1C=CCC1 306.9, H-H in [H][H] 435.4
  formed: C-H in C1=CCCC1 352.2, C-H in CCl 414.8